## Electron affinities of radicals (calculated, isolated molecules, 298.15 K, ±2 kJ/mol)

radical: anion; electron affinity (kJ/mol)
[CH2]C(=O)Nc1cc(C(C)C)no1: [CH2-]C(=O)Nc1cc(C(C)C)no1; 211.8
CC(=O)[N]c1cc(C(C)C)no1: CC(=O)[N-]c1cc(C(C)C)no1; 294.3
[CH2]C(=O)c1ccc(C2CC2)s1: [CH2-]C(=O)c1ccc(C2CC2)s1; 202.4
[C]#CC1(C)OCCO1: [C-]#CC1(C)OCCO1; 315.7
N#CN1CC[C](C=O)C1: N#CN1CC[C-](C=O)C1; 220.4
[CH2]C(=O)CCC(N)=S: [CH2-]C(=O)CCC(N)=S; 271.0
CC(=O)[CH]CC(N)=S: CC(=O)[CH-]CC(N)=S; 253.0
CC(=O)CCC([NH])=S: CC(=O)CCC([NH-])=S; 288.6
[O]B(O)C1OC1c1ccc([N+](=O)[O-])cc1: O=[N+]([O-])c1ccc(C2OC2B([O-])O)cc1; 361.1
[CH2]C(=O)Oc1cccc(C(=O)NCC#N)c1: [CH2-]C(=O)Oc1cccc(C(=O)NCC#N)c1; 253.0
CC(=O)Oc1cccc(C(=O)[N]CC#N)c1: CC(=O)Oc1cccc(C(=O)[N-]CC#N)c1; 360.5
CC(=O)Oc1cccc(C(=O)N[CH]C#N)c1: CC(=O)Oc1cccc(C(=O)N[CH-]C#N)c1; 171.7
COC1[CH]C(=O)N(C(N)=O)C1: COC1[CH-]C(=O)N(C(N)=O)C1; 248.0
COC1CC(=O)N(C([NH])=O)C1: COC1CC(=O)N(C([NH-])=O)C1; 295.3